Relaxed molecules, calculated positions (Å). Atoms in the order of the SMILES, hydrogens last

22
C8H9NO3S
C 1.704 -0.775 2.181
S 2.630 -0.786 0.643
O 3.218 0.562 0.476
C 1.150 -0.843 -0.420
N 1.468 -0.777 -1.832
C 0.809 0.404 -2.065
O 0.601 1.042 -3.056
C 0.427 0.525 -0.576
C -1.020 0.559 -0.295
C -2.115 0.656 -1.089
C -3.248 0.625 -0.211
C -2.751 0.513 1.043
O -1.388 0.471 1.017
H 2.434 -0.668 2.979
H 1.170 -1.719 2.291
H 1.012 0.065 2.182
H 0.527 -1.686 -0.118
H 1.982 -1.392 -2.439
H 0.985 1.324 -0.084
H -2.105 0.755 -2.160
H -4.287 0.686 -0.480
H -3.203 0.456 2.015

SMILES: C[S@](=O)[C@@H]1NC(=O)[C@H]1c1ccco1

21
C8H8N2O2S
N -2.005 -0.285 2.211
C -1.009 0.624 2.157
O -1.182 1.824 2.255
C 0.404 0.070 2.014
C 0.573 -1.212 1.223
O -0.219 -2.132 1.241
N 1.799 -1.312 0.578
C 2.034 -0.853 -0.587
C 1.110 -0.173 -1.481
C -0.254 0.017 -1.401
C -0.759 0.777 -2.481
C 0.220 1.148 -3.365
S 1.752 0.577 -2.894
H -1.806 -1.257 2.038
H -2.944 0.054 2.312
H 1.021 0.863 1.598
H 0.777 -0.134 3.021
H 3.050 -0.968 -0.956
H -0.876 -0.392 -0.621
H -1.799 1.036 -2.600
H 0.112 1.727 -4.266

SMILES: NC(=O)CC(=O)/N=C\c1cccs1

17
C9H7N
C -2.634 1.174 -1.292
C -1.300 1.263 -1.295
C -0.373 0.472 -0.477
C 1.000 0.690 -0.615
C 1.922 -0.027 0.132
C 1.475 -0.985 1.040
C 2.419 -1.733 1.818
N 3.182 -2.336 2.447
C 0.104 -1.217 1.191
C -0.804 -0.496 0.440
H -3.168 0.480 -0.658
H -3.227 1.805 -1.935
H -0.831 1.981 -1.956
H 1.347 1.433 -1.320
H 2.982 0.149 0.017
H -0.235 -1.963 1.896
H -1.860 -0.688 0.568

SMILES: C=Cc1ccc(C#N)cc1

16
C5H8F2Si
F 0.903 -0.122 3.619
C 0.398 -0.879 2.604
F 0.587 -2.179 2.964
C 1.144 -0.595 1.352
C 0.607 -0.140 0.210
C -0.795 0.163 -0.028
C -1.284 0.588 -1.209
Si -0.324 0.894 -2.778
H -0.673 -0.700 2.559
H 2.206 -0.789 1.415
H 1.282 0.018 -0.623
H -1.483 0.034 0.799
H -2.354 0.766 -1.250
H -0.108 -0.366 -3.517
H -1.100 1.815 -3.626
H 0.993 1.494 -2.491

SMILES: FC(F)/C=C\C=C/[SiH3]

25
C8H12F3OP
C 1.433 1.533 -3.006
P 0.183 1.196 -1.705
C -0.550 -0.346 -2.380
C 1.279 0.464 -0.453
C 1.765 1.309 0.692
C 0.769 0.215 0.960
C -0.615 0.561 1.321
C -1.424 -0.205 2.044
O -0.961 -1.417 2.554
C -1.911 -2.323 2.836
F -2.773 -1.886 3.759
F -2.631 -2.657 1.764
F -1.319 -3.407 3.299
H 2.038 0.652 -3.229
H 0.929 1.855 -3.917
H 2.089 2.340 -2.680
H 0.215 -1.078 -2.643
H -1.216 -0.781 -1.635
H -1.138 -0.113 -3.267
H 1.971 -0.290 -0.815
H 1.397 2.325 0.743
H 2.775 1.167 1.042
H 1.153 -0.679 1.429
H -1.018 1.504 0.979
H -2.434 0.059 2.315

SMILES: CP(C)[C@H]1C[C@H]1/C=C\OC(F)(F)F

16
C5H5F3O2S
O 1.795 0.031 -0.340
C 0.600 0.102 -0.474
C -0.129 0.448 -1.700
C 0.567 0.719 -2.810
S -0.052 1.151 -4.368
O -0.265 -0.140 0.540
C 0.366 -0.474 1.763
C -0.730 -0.704 2.772
F -0.183 -1.020 3.950
F -1.483 0.380 2.949
F -1.536 -1.704 2.415
H -1.209 0.472 -1.657
H 1.649 0.673 -2.773
H -1.350 1.112 -4.043
H 0.957 -1.383 1.667
H 1.005 0.335 2.111

SMILES: O=C(/C=C/S)OCC(F)(F)F